## Isomers, calculated (isolated molecules, 298.15 K, ±3 kJ/mol)

### C14H15NOS

isomer: enthalpy above the lowest of these (kJ/mol)
- CN(/C=C/Oc1ccccc1)Cc1cccs1: 154.0
- C=C[C@@H](COC)S/C=C/c1ccc(C#N)cc1: 184.5
- C=C[C@@H](OC/C=C\SC)c1ccc(C#N)cc1: 186.6
- CN(Cc1ccccc1)C(=O)Cc1cccs1: 0.0
- C=C[C@@H](CC#N)S/C=C/c1ccc(OC)cc1: 175.1

### C8H12N2O

- CN(CC1CC1)C(=O)CC#N: 0.0
- C#C[C@@H](N)C(=O)NCCC=C: 102.0